Electron affinities of radicals, calculated (gas phase, 298.15 K, ±0.5 kcal/mol)

{"radical": "[O]C(=O)CCOS(=O)(=O)c1ccccc1", "anion": "O=C([O-])CCOS(=O)(=O)c1ccccc1", "electron_affinity_kcal_per_mol": 92.2}
{"radical": "COC1=CC=C(c2cccs2)[N]1", "anion": "COc1ccc(-c2cccs2)[n-]1", "electron_affinity_kcal_per_mol": 44.1}
{"radical": "[S]c1ccc(Cl)cn1", "anion": "[S-]c1ccc(Cl)cn1", "electron_affinity_kcal_per_mol": 64.9}
{"radical": "[CH2]S(=O)(=O)c1ccnc(C(C)C)n1", "anion": "[CH2-]S(=O)(=O)c1ccnc(C(C)C)n1", "electron_affinity_kcal_per_mol": 61.6}
{"radical": "COC(=O)[CH]NC(=O)CN(C)C", "anion": "COC(=O)[CH-]NC(=O)CN(C)C", "electron_affinity_kcal_per_mol": 36.2}
{"radical": "COC(=O)C[N]C(=O)CN(C)C", "anion": "COC(=O)C[N-]C(=O)CN(C)C", "electron_affinity_kcal_per_mol": 71.2}
{"radical": "COC(=O)CNC(=O)[CH]N(C)C", "anion": "COC(=O)CNC(=O)[CH-]N(C)C", "electron_affinity_kcal_per_mol": 30.1}
{"radical": "[NH]CC=NCS", "anion": "[NH-]CC=NCS", "electron_affinity_kcal_per_mol": 29.4}
{"radical": "NCC=NC[S]", "anion": "NCC=NC[S-]", "electron_affinity_kcal_per_mol": 52.0}
{"radical": "CC#CC(C)=Cc1ccc([NH])cc1", "anion": "CC#CC(C)=Cc1ccc([NH-])cc1", "electron_affinity_kcal_per_mol": 42.9}
{"radical": "[C]#Cc1nc2c(s1)CC(C=C(F)c1ccsc1C=O)C2", "anion": "[C-]#Cc1nc2c(s1)CC(C=C(F)c1ccsc1C=O)C2", "electron_affinity_kcal_per_mol": 83.6}